## Bond dissociation enthalpies (calculated, gas phase, 298.15 K, from a machine-learned potential, ±2 kJ/mol)

### FC(F)(F)c1cnc[nH]1

bond	radicals formed	bond dissociation enthalpy (kJ/mol)
N-H	FC(F)(F)C1=CN=C[N]1 + [H]	413.2
C-C	F[C](F)F + [c]1cnc[nH]1	487.7
C-H	FC(F)(F)c1cn[c][nH]1 + [H]	491.8
C-H	FC(F)(F)c1[c]nc[nH]1 + [H]	495.9
C-F	[F] + F[C](F)c1cnc[nH]1	501.2

### CC(Br)CCCc1ccccc1

bond	radicals formed	bond dissociation enthalpy (kJ/mol)
C-Br	C[CH]CCCc1ccccc1 + [Br]	299.5
C-C	[CH2]CC(C)Br + [CH2]c1ccccc1	326.3
C-H	CC(Br)CC[CH]c1ccccc1 + [H]	368.2
C-C	[CH2]C(C)Br + [CH2]Cc1ccccc1	369.8
C-C	[CH3] + Br[CH]CCCc1ccccc1	373.9
C-C	C[CH]Br + [CH2]CCc1ccccc1	375.3
C-H	CC(Br)[CH]CCc1ccccc1 + [H]	400.7
C-H	C[C](Br)CCCc1ccccc1 + [H]	403.8
C-H	CC(Br)C[CH]Cc1ccccc1 + [H]	416.5
C-H	[CH2]C(Br)CCCc1ccccc1 + [H]	418.0
C-C	[CH2]CCC(C)Br + [c]1ccccc1	432.4
C-H	CC(Br)CCCc1[c]cccc1 + [H]	469.2
C-H	CC(Br)CCCc1c[c]ccc1 + [H]	470.5
C-H	CC(Br)CCCc1cc[c]cc1 + [H]	472.6

### C=CC1CCN(Br)C(=O)C1

bond	radicals formed	bond dissociation enthalpy (kJ/mol)
Br-N	C=CC1CC[N]C(=O)C1 + [Br]	225.3
C-H	C=C[C]1CCN(Br)C(=O)C1 + [H]	352.3
C-H	C=CC1C[CH]N(Br)C(=O)C1 + [H]	389.6
C-H	C=CC1[CH]C(=O)N(Br)CC1 + [H]	396.6
C-C	[CH]=C + O=C1C[CH]CCN1Br	418.3
C-H	C=CC1[CH]CN(Br)C(=O)C1 + [H]	422.0
C-H	C=[C]C1CCN(Br)C(=O)C1 + [H]	451.6
C-H	[CH]=CC1CCN(Br)C(=O)C1 + [H]	465.8

### N#Cc1cc(C(F)F)on1

bond	radicals formed	bond dissociation enthalpy (kJ/mol)
C-H	N#Cc1cc([C](F)F)on1 + [H]	427.7
C-F	N#Cc1cc([CH]F)on1 + [F]	438.6
C-C	N#Cc1c[c]on1 + F[CH]F	455.0
C-H	N#Cc1[c]c(C(F)F)on1 + [H]	518.0
C-C	[C]#N + FC(F)c1c[c]no1	550.4